Isomers, computed (gas phase, 298.15 K)

C5H11O2P (±0.008 eV)

isomer	relative enthalpy (eV)
CO[C@@H]1O[C@H]1P(C)C	0.000
CO[C@@H]1O[C@@H]1P(C)C	0.032

C4H6N4O2 (±0.02 eV)

isomer	relative enthalpy (eV)
N#CCNC(=O)NC(N)=O	0.000
CC(=O)Nc1n[nH]c(O)n1	0.865
N[C@@H](C(=O)O)n1cnnc1	1.618
COC(=O)c1nnnn1C	2.629
CO/C(=N/O)c1nnc[nH]1	3.641
NCc1nc([N+](=O)[O-])c[nH]1	3.975
NCc1cc([N+](=O)[O-])n[nH]1	4.611
N[C@@H](/C=N/O)c1cnno1	4.860

C11H20O2 (±0.01 eV)

isomer	relative enthalpy (eV)
CO[C@@H]1CCC(=O)[C@@H](C(C)(C)C)C1	0.000
CO[C@@H]1CCC(=O)[C@H](C(C)(C)C)C1	0.046

C5H5F2NO3 (±0.009 eV)

isomer	relative enthalpy (eV)
O=C(O)CC(=O)/N=C/C(F)F	0.000
O=C(O)CC(=O)/N=C\C(F)F	0.068